Enthalpies of isomers, calculated (gas phase, 298.15 K, from a machine-learned potential, ±0.2 kcal/mol):

**C8H10OS**

isomer,ΔH relative to the lowest isomer listed (kcal/mol)
CSC/C=C/c1ccco1,0.0
CSC/C=C\c1ccco1,1.2

**C8H17NS**

isomer,ΔH relative to the lowest isomer listed (kcal/mol)
CSC/C=N/CC(C)(C)C,0.0
CSC/C=N\CC(C)(C)C,3.5

**C8H9F3O3**

isomer,ΔH relative to the lowest isomer listed (kcal/mol)
COC(=O)CC(=O)/C=C/CC(F)(F)F,0.0
COC(=O)CC(=O)/C=C\CC(F)(F)F,1.3